Conformers (computed, isolated molecules, atoms numbered as in the SMILES, hydrogens last, ±0.4 kJ/mol):

**COC(=O)N(N)C1([C@H](OC)c2nnn[nH]2)CCC1**

conformer,shape,ΔE (kJ/mol)
1,C1-O2-C3-O4 -1°; O2-C3-N5-N6 169°; C3-N5-N6-H22 -51°; C3-N5-C7-C8 72°; N5-C7-C8-O9 176°,0.00
2,C1-O2-C3-O4 -3°; O2-C3-N5-N6 -164°; C3-N5-N6-H22 -73°; C3-N5-C7-C8 -82°; N5-C7-C8-O9 178°,3.31
3,C1-O2-C3-O4 2°; O2-C3-N5-N6 -172°; C3-N5-N6-H22 -49°; C3-N5-C7-C8 -67°; N5-C7-C8-O9 -56°,3.36
4,C1-O2-C3-O4 -2°; O2-C3-N5-N6 14°; C3-N5-N6-H22 62°; C3-N5-C7-C8 -66°; N5-C7-C8-O9 -53°,4.67
5,C1-O2-C3-O4 1°; O2-C3-N5-N6 179°; C3-N5-N6-H22 109°; C3-N5-C7-C8 -178°; N5-C7-C8-O9 58°; hydrogen bond N6-H···O4 2.00 Å,10.06

**C=C(S)[C@]1(N)S[C@H]1N(C)C**

conformer,shape,ΔE (kJ/mol)
1,C1-C2-S3-H13 -153°; C1-C2-C4-N5 129°; C2-C4-N5-H14 -69°; S6-C7-N8-C9 166°,0.00
2,C1-C2-S3-H13 -138°; C1-C2-C4-N5 -108°; C2-C4-N5-H14 -55°; S6-C7-N8-C9 165°,3.40
3,C1-C2-S3-H13 13°; C1-C2-C4-N5 138°; C2-C4-N5-H14 -67°; S6-C7-N8-C9 165°,4.83
4,C1-C2-S3-H13 24°; C1-C2-C4-N5 -107°; C2-C4-N5-H14 -179°; S6-C7-N8-C9 -72°,10.48

**C=C(S)[C@]1(N)S[C@@H]1N(C)C**

conformer,shape,ΔE (kJ/mol)
1,C1-C2-S3-H13 154°; C1-C2-C4-N5 106°; C2-C4-N5-H14 -55°; S6-C7-N8-C9 92°,0.00
2,C1-C2-S3-H13 -155°; C1-C2-C4-N5 131°; C2-C4-N5-H14 -63°; S6-C7-N8-C9 68°,1.02
3,C1-C2-S3-H13 11°; C1-C2-C4-N5 142°; C2-C4-N5-H14 -61°; S6-C7-N8-C9 -166°,4.64
4,C1-C2-S3-H13 16°; C1-C2-C4-N5 123°; C2-C4-N5-H14 -60°; S6-C7-N8-C9 -46°,16.51
5,C1-C2-S3-H13 18°; C1-C2-C4-N5 141°; C2-C4-N5-H14 -52°; S6-C7-N8-C9 -165°,18.54

**COC[C@H]1CC[C@@H]([SiH3])C1=O**

conformer,shape,ΔE (kJ/mol)
1,C1-O2-C3-C4 -172°; O2-C3-C4-C5 -56°,0.00
2,C1-O2-C3-C4 179°; O2-C3-C4-C5 63°,2.72
3,C1-O2-C3-C4 178°; O2-C3-C4-C5 67°,7.55
4,C1-O2-C3-C4 172°; O2-C3-C4-C5 154°,13.43